**Conformers (computed, isolated molecules, atoms numbered as in the SMILES, hydrogens last, ±0.4 kJ/mol)**

CC(=O)C[C@@H](O)/C=C/C(=O)C#N:

conformer: shape | relative energy (kJ/mol)
1: C1-C2-C4-C5 175°; C2-C4-C5-O6 62°; C4-C5-O6-H19 -64°; C4-C5-C7-C8 -121°; C7-C8-C9-O10 -180°; hydrogen bond O6-H···O3 2.09 Å | 0.0
2: C1-C2-C4-C5 -163°; C2-C4-C5-O6 -60°; C4-C5-O6-H19 54°; C4-C5-C7-C8 -129°; C7-C8-C9-O10 178°; hydrogen bond O6-H···O3 1.99 Å | 5.2
3: C1-C2-C4-C5 175°; C2-C4-C5-O6 62°; C4-C5-O6-H19 -63°; C4-C5-C7-C8 -122°; C7-C8-C9-O10 0°; hydrogen bond O6-H···O3 2.07 Å | 7.5
4: C1-C2-C4-C5 176°; C2-C4-C5-O6 62°; C4-C5-O6-H19 -64°; C4-C5-C7-C8 104°; C7-C8-C9-O10 -180°; hydrogen bond O6-H···O3 2.08 Å | 8.1
5: C1-C2-C4-C5 -162°; C2-C4-C5-O6 -60°; C4-C5-O6-H19 54°; C4-C5-C7-C8 -129°; C7-C8-C9-O10 0°; hydrogen bond O6-H···O3 1.99 Å | 13.1

CC(=O)C[C@@H](O)/C=C/C(=O)C(C)=O:

1: C1-C2-C4-C5 174°; C2-C4-C5-O6 62°; C4-C5-O6-H20 -64°; C4-C5-C7-C8 -119°; C7-C8-C9-O10 1°; hydrogen bond O6-H···O3 2.08 Å | 0.0
2: C1-C2-C4-C5 -157°; C2-C4-C5-O6 -63°; C4-C5-O6-H20 57°; C4-C5-C7-C8 14°; C7-C8-C9-O10 -4°; hydrogen bond O6-H···O3 2.01 Å | 5.9
3: C1-C2-C4-C5 -149°; C2-C4-C5-O6 -62°; C4-C5-O6-H20 49°; C4-C5-C7-C8 -124°; C7-C8-C9-O10 173°; hydrogen bond O6-H···O3 1.95 Å | 7.6
4: C1-C2-C4-C5 174°; C2-C4-C5-O6 61°; C4-C5-O6-H20 -63°; C4-C5-C7-C8 103°; C7-C8-C9-O10 -174°; hydrogen bond O6-H···O3 2.07 Å | 8.4

CC(=O)C[C@@H](O)/C=C\C(=O)C(C)=O:

1: C1-C2-C4-C5 169°; C2-C4-C5-O6 64°; C4-C5-O6-H20 -63°; C4-C5-C7-C8 81°; C7-C8-C9-O10 -13°; hydrogen bond O6-H···O3 2.07 Å | 0.0
2: C1-C2-C4-C5 167°; C2-C4-C5-O6 64°; C4-C5-O6-H20 -62°; C4-C5-C7-C8 80°; C7-C8-C9-O10 -10°; hydrogen bond O6-H···O3 2.06 Å | 0.0
3: C1-C2-C4-C5 -172°; C2-C4-C5-O6 -61°; C4-C5-O6-H20 58°; C4-C5-C7-C8 82°; C7-C8-C9-O10 -12°; hydrogen bond O6-H···O3 2.07 Å | 3.5
4: C1-C2-C4-C5 179°; C2-C4-C5-O6 175°; C4-C5-O6-H20 -167°; C4-C5-C7-C8 171°; C7-C8-C9-O10 17°; hydrogen bond O6-H···O10 1.98 Å | 9.7
5: C1-C2-C4-C5 171°; C2-C4-C5-O6 60°; C4-C5-O6-H20 -63°; C4-C5-C7-C8 -152°; C7-C8-C9-O10 146°; hydrogen bond O6-H···O3 2.02 Å | 10.3

CC(=O)C[C@@H](O)/C=C/C(=O)C(C)C:

1: C1-C2-C4-C5 -151°; C2-C4-C5-O6 -61°; C4-C5-O6-H20 50°; C4-C5-C7-C8 -124°; C7-C8-C9-O10 -3°; hydrogen bond O6-H···O3 1.96 Å | 0.0
2: C1-C2-C4-C5 -123°; C2-C4-C5-O6 -65°; C4-C5-O6-H20 40°; C4-C5-C7-C8 -121°; C7-C8-C9-O10 -8°; hydrogen bond O6-H···O3 1.96 Å | 0.2
3: C1-C2-C4-C5 173°; C2-C4-C5-O6 62°; C4-C5-O6-H20 -63°; C4-C5-C7-C8 -120°; C7-C8-C9-O10 -177°; hydrogen bond O6-H···O3 2.07 Å | 0.6
4: C1-C2-C4-C5 -158°; C2-C4-C5-O6 -62°; C4-C5-O6-H20 56°; C4-C5-C7-C8 14°; C7-C8-C9-O10 -176°; hydrogen bond O6-H···O3 2.00 Å | 3.5
5: C1-C2-C4-C5 -162°; C2-C4-C5-O6 -61°; C4-C5-O6-H20 57°; C4-C5-C7-C8 115°; C7-C8-C9-O10 8°; hydrogen bond O6-H···O3 2.03 Å | 6.0

CC(=O)C[C@@H](O)/C=C\C(=O)C(F)F:

1: C1-C2-C4-C5 167°; C2-C4-C5-O6 64°; C4-C5-O6-H20 -62°; C4-C5-C7-C8 80°; C7-C8-C9-O10 -10°; hydrogen bond O6-H···O3 2.06 Å | 0.0
2: C1-C2-C4-C5 -170°; C2-C4-C5-O6 -62°; C4-C5-O6-H20 58°; C4-C5-C7-C8 80°; C7-C8-C9-O10 -9°; hydrogen bond O6-H···O3 2.07 Å | 3.2
3: C1-C2-C4-C5 97°; C2-C4-C5-O6 -59°; C4-C5-O6-H20 -167°; C4-C5-C7-C8 167°; C7-C8-C9-O10 18°; hydrogen bond O6-H···O10 2.00 Å | 10.0

CC(=O)C[C@@H](O)/C=C/C(=O)CCl:

1: C1-C2-C4-C5 173°; C2-C4-C5-O6 61°; C4-C5-O6-H19 -63°; C4-C5-C7-C8 -122°; C7-C8-C9-O10 -3°; hydrogen bond O6-H···O3 2.06 Å | 0.0
2: C1-C2-C4-C5 176°; C2-C4-C5-O6 62°; C4-C5-O6-H19 -65°; C4-C5-C7-C8 -121°; C7-C8-C9-O10 -175°; hydrogen bond O6-H···O3 2.10 Å | 1.8
3: C1-C2-C4-C5 173°; C2-C4-C5-O6 62°; C4-C5-O6-H19 -62°; C4-C5-C7-C8 104°; C7-C8-C9-O10 -176°; hydrogen bond O6-H···O3 2.07 Å | 2.9
4: C1-C2-C4-C5 172°; C2-C4-C5-O6 62°; C4-C5-O6-H19 -62°; C4-C5-C7-C8 104°; C7-C8-C9-O10 3°; hydrogen bond O6-H···O3 2.07 Å | 3.9
5: C1-C2-C4-C5 -167°; C2-C4-C5-O6 -60°; C4-C5-O6-H19 58°; C4-C5-C7-C8 111°; C7-C8-C9-O10 3°; hydrogen bond O6-H···O3 2.04 Å | 7.0